Enthalpies of isomers (computed, isolated molecules, 298.15 K, machine-learned potential, ±1.1 kJ/mol)

**C16H17N5O**

| isomer | enthalpy above the lowest of these (kJ/mol) |
| --- | --- |
| CCOc1cc(N(C)C)c(C#N)cc1/C=N/c1cccnn1 | 0.0 |
| CCOc1cc(N(C)C)c(C#N)cc1/C=N\c1cccnn1 | 24.1 |

**C15H13F3N2O2S2**

| isomer | enthalpy above the lowest of these (kJ/mol) |
| --- | --- |
| NS(=O)(=O)c1ccc2cc(/C(=C\[C@H]3CCS3)C(F)(F)F)ccc2n1 | 0.0 |
| NS(=O)(=O)c1ccc2cc(/C(=C/[C@H]3CCS3)C(F)(F)F)ccc2n1 | 14.8 |

**C11H11ClOS**

| isomer | enthalpy above the lowest of these (kJ/mol) |
| --- | --- |
| C=CO[C@H](S)/C=C\c1ccc(Cl)cc1 | 6.9 |
| C=CO[C@H](S)/C=C/c1ccc(Cl)cc1 | 0.0 |

**C6H9NO**

| isomer | enthalpy above the lowest of these (kJ/mol) |
| --- | --- |
| C#CC/C=N/COC | 231.0 |
| C=C[C@H](CC)N=C=O | 0.0 |
| CO[C@H]1CC[C@@H]1C#N | 85.0 |

**C14H21N3O**

| isomer | enthalpy above the lowest of these (kJ/mol) |
| --- | --- |
| N[C@]12CCC[C@H]1C[C@@H](OCc1cnccn1)CC2 | 0.0 |
| N[C@]12CCC[C@@H]1C[C@@H](OCc1cnccn1)CC2 | 6.6 |
| N[C@]12CCC[C@H]1C[C@H](OCc1cnccn1)CC2 | 1.1 |
| N[C@]12CCC[C@@H]1C[C@H](OCc1cnccn1)CC2 | 4.2 |

**C8H16O**

| isomer | enthalpy above the lowest of these (kJ/mol) |
| --- | --- |
| CC[C@H]1CCC[C@H]1CO | 7.5 |
| CC[C@H]1CCC[C@@H]1CO | 0.0 |

**C9H7ClN2O3**

| isomer | enthalpy above the lowest of these (kJ/mol) |
| --- | --- |
| O=C1N[C@H](c2ccc(Cl)cc2)[C@@H]1[N+](=O)[O-] | 4.3 |
| O=C1N[C@H](c2ccc(Cl)cc2)[C@H]1[N+](=O)[O-] | 0.0 |

**C6H7F3O2**

| isomer | enthalpy above the lowest of these (kJ/mol) |
| --- | --- |
| O=C(/C=C/[C@H](O)C(F)F)CF | 0.0 |
| O=C(/C=C\[C@H](O)C(F)F)CF | 2.8 |